Bond strengths (calculated, gas phase, 298.15 K, some bonds left out, from a machine-learned potential, ±0.02 eV)

COC1CC(C=O)CO1:

bond: radicals formed; bond dissociation enthalpy (eV)
- C-O: [CH3] (methyl radical) + [O]C1CC(C=O)CO1; 3.669
- C-O: C[O] (methoxy radical) + O=CC1C[CH]OC1; 3.932
- C-C: COC1C[CH]CO1 + [CH]=O (formyl radical); 3.538
- C-H: [CH2]OC1CC(C=O)CO1 + [H] (hydrogen atom); 4.225
- C-H: CO[C]1CC(C=O)CO1 + [H] (hydrogen atom); 4.242
- C-H: COC1[CH]C(C=O)CO1 + [H] (hydrogen atom); 4.354
- C-H: COC1C[C](C=O)CO1 + [H] (hydrogen atom); 3.813
- C-H: COC1CC([C]=O)CO1 + [H] (hydrogen atom); 3.895
- C-H: COC1CC(C=O)[CH]O1 + [H] (hydrogen atom); 4.101

COC1CC(Cl)CO1:

- C-O: [CH3] (methyl radical) + [O]C1CC(Cl)CO1; 3.678
- C-O: C[O] (methoxy radical) + ClC1C[CH]OC1; 3.896
- C-Cl: COC1C[CH]CO1 + [Cl] (chlorine atom); 3.584
- C-H: [CH2]OC1CC(Cl)CO1 + [H] (hydrogen atom); 4.230
- C-H: CO[C]1CC(Cl)CO1 + [H] (hydrogen atom); 4.215
- C-H: COC1[CH]C(Cl)CO1 + [H] (hydrogen atom); 4.311
- C-H: COC1C[C](Cl)CO1 + [H] (hydrogen atom); 4.185
- C-H: COC1CC(Cl)[CH]O1 + [H] (hydrogen atom); 4.015

COC1CC(N)CO1:

- C-O: [CH3] (methyl radical) + NC1COC([O])C1; 3.658
- C-O: C[O] (methoxy radical) + NC1C[CH]OC1; 3.892
- C-N: COC1C[CH]CO1 + [NH2] (amino radical); 3.695
- C-H: [CH2]OC1CC(N)CO1 + [H] (hydrogen atom); 4.233
- C-H: CO[C]1CC(N)CO1 + [H] (hydrogen atom); 4.194
- C-H: COC1[CH]C(N)CO1 + [H] (hydrogen atom); 4.355
- C-H: COC1C[C](N)CO1 + [H] (hydrogen atom); 4.029
- N-H: COC1CC([NH])CO1 + [H] (hydrogen atom); 4.355
- C-H: COC1CC(N)[CH]O1 + [H] (hydrogen atom); 4.091

COC1CCOC1:

- C-O: [CH3] (methyl radical) + [O]C1CCOC1; 3.611
- C-O: C[O] (methoxy radical) + [CH]1CCOC1; 3.676
- C-H: [CH2]OC1CCOC1 + [H] (hydrogen atom); 4.147
- C-H: CO[C]1CCOC1 + [H] (hydrogen atom); 4.151
- C-H: COC1[CH]COC1 + [H] (hydrogen atom); 4.317
- C-H: COC1C[CH]OC1 + [H] (hydrogen atom); 4.088
- C-H: COC1[CH]OCC1 + [H] (hydrogen atom); 4.005

COC1COC(Br)C1:

- C-O: [CH3] (methyl radical) + [O]C1COC(Br)C1; 3.667
- C-O: C[O] (methoxy radical) + BrC1C[CH]CO1; 3.673
- C-Br: COC1C[CH]OC1 + [Br] (bromine atom); 3.024
- C-H: [CH2]OC1COC(Br)C1 + [H] (hydrogen atom); 4.176
- C-H: CO[C]1COC(Br)C1 + [H] (hydrogen atom); 4.171
- C-H: COC1[CH]OC(Br)C1 + [H] (hydrogen atom); 4.200
- C-H: COC1CO[C](Br)C1 + [H] (hydrogen atom); 4.220

COC1COC(C#N)C1:

- C-O: [CH3] (methyl radical) + N#CC1CC([O])CO1; 3.670
- C-O: C[O] (methoxy radical) + N#CC1C[CH]CO1; 3.665
- C-C: COC1C[CH]OC1 + [C]#N; 4.892
- C-H: [CH2]OC1COC(C#N)C1 + [H] (hydrogen atom); 4.166
- C-H: CO[C]1COC(C#N)C1 + [H] (hydrogen atom); 4.160
- C-H: COC1[CH]OC(C#N)C1 + [H] (hydrogen atom); 4.079
- C-H: COC1CO[C](C#N)C1 + [H] (hydrogen atom); 3.685
- C-H: COC1[CH]C(C#N)OC1 + [H] (hydrogen atom); 4.389

COC1COC(C=O)C1:

- C-O: [CH3] (methyl radical) + [O]C1COC(C=O)C1; 3.678
- C-O: C[O] (methoxy radical) + O=CC1C[CH]CO1; 3.769
- C-C: COC1C[CH]OC1 + [CH]=O (formyl radical); 3.471
- C-H: [CH2]OC1COC(C=O)C1 + [H] (hydrogen atom); 4.238
- C-H: CO[C]1COC(C=O)C1 + [H] (hydrogen atom); 4.245
- C-H: COC1[CH]OC(C=O)C1 + [H] (hydrogen atom); 4.105
- C-H: COC1CO[C](C=O)C1 + [H] (hydrogen atom); 3.485
- C-H: COC1COC([C]=O)C1 + [H] (hydrogen atom); 3.952
- C-H: COC1[CH]C(C=O)OC1 + [H] (hydrogen atom); 4.364

COC1COC(CN)C1:

- C-O: [CH3] (methyl radical) + NCC1CC([O])CO1; 3.621
- C-O: C[O] (methoxy radical) + NCC1C[CH]CO1; 3.695
- C-C: COC1C[CH]OC1 + [CH2]N; 3.489
- C-N: [CH2]C1CC(OC)CO1 + [NH2] (amino radical); 3.788
- C-H: [CH2]OC1COC(CN)C1 + [H] (hydrogen atom); 4.142
- C-H: CO[C]1COC(CN)C1 + [H] (hydrogen atom); 4.161
- C-H: COC1[CH]OC(CN)C1 + [H] (hydrogen atom); 4.024
- C-H: COC1CO[C](CN)C1 + [H] (hydrogen atom); 4.073
- C-H: COC1COC([CH]N)C1 + [H] (hydrogen atom); 3.973
- N-H: COC1COC(C[NH])C1 + [H] (hydrogen atom); 4.356
- C-H: COC1[CH]C(CN)OC1 + [H] (hydrogen atom); 4.307